Bond dissociation enthalpies of OCCN=CC=CC(F)F (calculated, isolated molecules, 298.15 K, from a machine-learned potential, ±0.02 eV)

bond	radicals formed	bond dissociation enthalpy (eV)
C-H	OCCN=CC=[C]C(F)F + [H]	4.908
C-H	OCCN=C[C]=CC(F)F + [H]	4.685
O-H	[O]CCN=CC=CC(F)F + [H]	4.613
C-C	[CH]=NCCO + [CH]=CC(F)F	4.564
C-C	[CH]=CC=NCCO + F[CH]F	4.555
C-F	OCCN=CC=C[CH]F + [F]	4.377
C-H	OCCN=[C]C=CC(F)F + [H]	4.292
C-O	[OH] + [CH2]CN=CC=CC(F)F	4.166
C-H	O[CH]CN=CC=CC(F)F + [H]	4.123
C-H	OCCN=CC=C[C](F)F + [H]	3.703
C-H	OC[CH]N=CC=CC(F)F + [H]	3.458
C-N	[CH2]CO + [N]=CC=CC(F)F	3.442
C-C	[CH2]O + [CH2]N=CC=CC(F)F	3.069